## Molecules in contact (calculated, gas phase, best geometry found, against the relaxed molecules far apart, machine-learned potential, ±0.1 kcal/mol)

pair,energy gained on contact (kcal/mol),closest contact
CNC with Oc1ccccn1,11.9,N···H 1.72 Å
C[P@@H]C#N with N,4.7,H···N 2.50 Å
O/C=C/Cl with NC=O,11.4,H···O 1.76 Å